Relaxed molecules: calculated positions (Å); atoms in no particular order

20
C7H9ClO2S
C 2.231 -1.652 0.963
S 0.577 -1.337 -1.126
H 3.054 -1.328 0.344
C 0.646 1.894 -1.242
O 1.545 2.667 -0.602
H -1.081 1.838 -0.050
C 0.967 -1.696 0.543
H 0.167 -2.011 1.202
H -3.128 -0.935 1.571
C -0.777 -0.124 -0.879
H 2.046 3.125 -1.289
O 0.568 1.842 -2.440
Cl 2.684 -2.144 2.552
H -2.370 -1.596 -0.628
C -1.899 -0.762 -0.123
H -1.865 0.405 1.644
C -2.313 -0.410 1.094
H -1.091 0.072 -1.906
H 0.288 0.987 0.653
C -0.250 1.165 -0.277

SMILES: C=C[C@@H](CC(=O)O)S/C=C/Cl


17
C4H7BO5
C 0.093 -0.479 1.358
H 1.005 0.030 1.689
B 0.484 -0.311 -2.694
H -0.001 -2.137 -2.396
O 0.091 -1.520 -3.131
C 0.299 -0.990 -0.046
C -1.137 1.153 2.482
O 1.190 1.080 -0.774
C 0.681 0.028 -1.123
H -0.250 1.761 2.678
O 0.196 -2.160 -0.353
H -1.999 1.800 2.353
H 1.028 1.477 -3.106
O 0.736 0.686 -3.567
O -0.986 0.419 1.284
H -0.121 -1.323 2.018
H -1.309 0.486 3.331

SMILES: COCC(=O)C(=O)B(O)O


27
C13H11FN2
C 0.615 4.079 -0.941
H 1.156 3.726 2.388
C 0.894 3.442 1.381
N 0.120 -0.529 0.327
C -1.308 -1.251 -1.854
H 0.476 1.385 1.827
H 0.412 -4.357 -0.500
C -0.248 0.416 -0.549
H -0.820 -4.314 2.343
H -1.885 -1.576 -2.713
C 0.170 -2.808 1.051
C 0.938 4.384 0.368
C 0.511 2.147 1.064
C -0.760 -3.967 1.323
H -1.336 0.829 -2.380
N -0.939 -2.201 -0.999
H 0.678 4.842 -1.701
C 0.164 1.802 -0.245
H 1.315 -4.706 1.057
C -0.241 -1.788 0.068
C 0.501 -4.198 0.564
H -0.009 2.529 -2.265
F 1.312 5.637 0.666
H -1.681 -3.975 0.761
C -0.994 0.085 -1.678
C 0.224 2.780 -1.240
H 0.739 -2.414 1.877

SMILES: Fc1ccc(-c2ccnc(C3CC3)n2)cc1


29
C12H11F3O3
F -0.980 -1.743 -3.830
H 2.537 -0.386 2.078
H 0.941 -0.432 -2.940
O 0.568 -0.015 3.599
C 0.809 0.686 2.644
C 1.372 -0.064 -0.870
C -0.342 -2.188 -0.338
F 0.056 -3.530 -3.231
C -0.345 2.233 1.036
C 0.102 2.023 2.460
C -1.980 1.707 -0.544
H -0.740 2.054 3.146
H 2.017 0.779 -1.075
C -0.100 -1.796 -1.650
C 0.761 -0.738 -1.919
H -2.934 1.194 -0.553
H 0.090 -1.816 1.728
O 0.294 2.812 0.193
C -0.734 -2.542 -2.785
O -1.527 1.650 0.816
C 0.281 -1.516 0.706
C 1.821 0.275 1.593
H -2.093 2.741 -0.859
H -1.016 -3.007 -0.133
F -1.894 -3.103 -2.431
C 1.142 -0.449 0.450
H 2.341 1.151 1.208
H -1.266 1.206 -1.192
H 0.815 2.811 2.699

SMILES: COC(=O)CC(=O)Cc1ccc(C(F)(F)F)cc1


31
C12H16O2S
C -3.619 -2.487 -1.185
C 2.513 0.703 3.323
H -2.324 -3.970 -2.048
H -0.548 -2.341 -2.638
H 3.581 0.903 3.220
H 0.796 0.384 2.088
C -1.458 -2.022 -2.148
H 0.183 1.964 -2.460
H 3.026 2.232 1.135
H 1.974 -0.656 0.177
H 1.454 2.718 1.801
C 1.977 1.950 1.228
C 2.479 -0.524 1.133
C 1.858 0.600 1.953
O 2.063 1.857 -1.171
H 2.420 -1.467 1.678
C -2.773 -0.220 -1.223
O -0.578 0.132 -2.241
H -4.395 -3.191 -0.925
C -3.768 -1.140 -0.894
H -4.664 -0.788 -0.403
H -1.591 1.940 -2.215
H 2.075 1.506 3.916
C -0.640 1.497 -1.927
C 1.405 1.896 -0.163
H -2.914 0.820 -0.975
H 2.400 -0.229 3.874
S -0.390 1.846 -0.169
C -2.456 -2.923 -1.815
C -1.617 -0.669 -1.855
H 3.531 -0.316 0.930

SMILES: CC(C)CC(=O)SCOc1ccccc1


27
C12H10ClN3S
C -1.239 2.850 0.930
H -1.303 4.055 2.709
C 0.651 3.256 2.346
C 0.534 -4.033 0.297
H -2.289 2.975 0.703
H 0.084 -2.215 1.339
C 1.456 2.486 1.518
H -1.625 2.099 -1.636
H 2.502 2.360 1.749
C 0.122 -2.656 -2.012
N -0.327 -0.619 -0.675
C -0.692 3.452 2.054
Cl 1.332 3.988 3.756
C 0.910 1.909 0.378
S -1.655 -0.152 -2.984
H -0.147 -0.249 0.245
C 0.467 -4.001 -1.967
C -0.953 0.233 -1.534
H -0.031 -2.160 -2.955
C -0.444 2.076 0.085
H 1.541 1.345 -0.295
H 0.701 -4.599 1.205
C 0.190 -2.694 0.375
H 0.586 -4.544 -2.895
N 0.673 -4.702 -0.851
C -0.028 -1.981 -0.805
N -1.017 1.522 -1.080

SMILES: S=C(Nc1ccncc1)Nc1ccc(Cl)cc1


30
C10H15BO4
C 1.446 -0.098 -2.013
O 1.029 1.754 3.999
H -1.979 1.075 2.320
C -0.017 0.217 2.266
H 0.580 -0.351 1.543
H 2.638 -1.571 -3.829
B 0.735 1.549 2.692
H -0.799 -1.235 3.281
H 1.216 1.434 -0.525
H -0.944 2.091 0.367
H -2.225 -0.980 -1.285
O 1.085 2.485 1.765
C 0.852 -1.142 -2.715
O -0.158 -0.543 3.473
C 1.611 -1.919 -3.753
H -2.399 1.208 -0.064
C -1.392 0.440 1.648
H 0.717 0.998 4.510
H -2.934 -0.756 1.458
C -1.192 -0.726 -1.483
H 1.537 3.226 2.176
H 1.146 -1.816 -4.734
H 2.478 0.161 -2.216
C 0.735 0.625 -1.059
O -1.992 -0.859 1.603
H -0.968 -2.251 -2.968
C -1.362 1.090 0.263
H 1.629 -2.982 -3.511
C -0.481 -1.445 -2.433
C -0.595 0.320 -0.777

SMILES: Cc1ccc(C[C@@H](O)[C@H](O)B(O)O)cc1


12
C3H6ClNS
C 0.462 0.764 -1.260
S -2.219 -0.955 -0.107
C 0.482 -0.504 -0.426
H 0.453 -1.352 -1.109
N -0.478 -0.355 1.773
C -0.724 -0.597 0.478
Cl 0.679 2.209 -0.228
H 0.408 0.014 2.066
H -1.255 -0.317 2.409
H 1.274 0.769 -1.978
H 1.409 -0.549 0.147
H -0.492 0.874 -1.767

SMILES: NC(=S)CCCl